Enthalpies of isomers, calculated (gas phase, 298.15 K, ±0.2 kcal/mol)

C10H17NO2

| isomer | ΔH relative to the lowest isomer listed (kcal/mol) |
| --- | --- |
| C=C[C@H](N/C=C\C(=O)OC)C(C)C | 0.0 |
| C=C[C@H](N/C=C/C(=O)OC)C(C)C | 3.4 |

C13H19N3

| isomer | ΔH relative to the lowest isomer listed (kcal/mol) |
| --- | --- |
| C(=C/n1ccnc1)/[C@H]1CN[C@@H]2CCCC[C@@H]12 | 3.0 |
| C(=C\n1ccnc1)/[C@H]1CN[C@H]2CCCC[C@@H]12 | 1.0 |
| C(=C/n1ccnc1)/[C@H]1CN[C@H]2CCCC[C@@H]12 | 1.6 |
| C(=C\n1ccnc1)/[C@H]1CN[C@H]2CCCC[C@H]12 | 0.0 |

C3H9NO2SSi

| isomer | ΔH relative to the lowest isomer listed (kcal/mol) |
| --- | --- |
| CS(=O)(=O)[C@H]1N[C@H]1[SiH3] | 1.2 |
| CS(=O)(=O)[C@H]1N[C@@H]1[SiH3] | 0.0 |

C11H18ClN5O3S

| isomer | ΔH relative to the lowest isomer listed (kcal/mol) |
| --- | --- |
| C=CCNc1onc2c1[C@H](N(N)[C@H](C)N)[C@]2(Cl)S(C)(=O)=O | 0.6 |
| C=CCNc1onc2c1[C@H](N(N)[C@@H](C)N)[C@@]2(Cl)S(C)(=O)=O | 0.0 |
| C=CCNc1onc2c1[C@H](N(N)[C@H](C)N)[C@@]2(Cl)S(C)(=O)=O | 0.4 |
| C=CCNc1onc2c1[C@H](N(N)[C@@H](C)N)[C@]2(Cl)S(C)(=O)=O | 1.8 |

C14H23BBrF3O4

| isomer | ΔH relative to the lowest isomer listed (kcal/mol) |
| --- | --- |
| CC(C)OB(O)C[C@](C)(CC(F)F)[C@]1(Br)CC[C@H](F)[C@H]1C(=O)O | 0.0 |
| CC(C)OB(O)C[C@](C)(CC(F)F)[C@]1(Br)CC[C@H](F)[C@@H]1C(=O)O | 2.9 |
| CC(C)OB(O)C[C@](C)(CC(F)F)[C@@]1(Br)CC[C@H](F)[C@H]1C(=O)O | 2.2 |
| CC(C)OB(O)C[C@](C)(CC(F)F)[C@]1(Br)CC[C@@H](F)[C@@H]1C(=O)O | 2.7 |

C8H13FO2

| isomer | ΔH relative to the lowest isomer listed (kcal/mol) |
| --- | --- |
| C=CO[C@H](/C=C\CF)COC | 2.0 |
| C=CO[C@H](/C=C/CF)COC | 0.0 |